Calculated positions (Å) and forces (eV/Å, ±0.009), distorted molecules. Atoms in the order of the SMILES, hydrogens last

CC(=O)CCC[C@H](Cl)C(C)C:

Energy above the relaxed shape: 1.79 eV

C1: at (0.00, -0.50, -3.83); force (3.97, -0.68, -1.54)
C2: at (0.74, 0.13, -2.64); force (-10.73, 2.80, -4.77)
O3: at (1.74, -0.23, -2.37); force (11.68, -3.89, 3.82)
C4: at (0.02, 1.26, -2.00); force (-2.01, -0.22, 1.25)
C5: at (0.70, 1.79, -0.78); force (3.34, -0.85, 0.44)
C6: at (0.91, 0.73, 0.38); force (-0.89, 2.67, 0.37)
C7: at (-0.39, 0.05, 0.81); force (1.00, 0.48, -0.63)
Cl8: at (-1.64, 1.34, 1.25); force (0.66, -0.96, -0.10)
C9: at (-0.13, -0.98, 1.86); force (-2.18, 0.23, 3.31)
C10: at (0.35, -0.39, 3.25); force (0.15, 2.80, -3.38)
C11: at (-1.44, -1.79, 2.19); force (0.96, -0.65, -2.67)
H12: at (-0.89, -0.85, -3.52); force (-3.50, -1.30, 1.10)
H13: at (-0.17, 0.23, -4.60); force (0.05, 0.17, -0.28)
H14: at (0.61, -1.42, -4.25); force (-1.05, 2.01, 0.85)
H15: at (-0.14, 2.02, -2.75); force (0.01, 0.55, -0.49)
H16: at (-1.04, 0.92, -1.75); force (1.13, 0.28, -0.34)
H17: at (1.74, 2.17, -1.07); force (-1.25, -0.79, 0.26)
H18: at (0.28, 2.65, -0.37); force (-1.23, 1.10, 0.46)
H19: at (1.66, 0.03, 0.09); force (0.33, -0.75, -0.21)
H20: at (1.31, 1.32, 1.26); force (-0.40, -0.68, -0.93)
H21: at (-0.79, -0.50, -0.04); force (-0.45, 0.18, -0.25)
H22: at (0.64, -1.65, 1.54); force (0.46, -0.45, -0.59)
H23: at (-0.34, 0.38, 3.59); force (-0.14, -0.09, -0.20)
H24: at (1.31, 0.14, 3.08); force (-0.42, -0.76, 0.64)
H25: at (0.33, -1.12, 3.95); force (0.59, -2.06, 1.95)
H26: at (-1.21, -2.59, 2.92); force (-0.33, 0.26, -0.53)
H27: at (-2.20, -1.13, 2.58); force (-0.26, 0.20, 0.24)
H28: at (-1.83, -2.21, 1.16); force (0.52, 0.40, 2.21)

OC[C@H]1N[C@H]1Oc1ccccc1:

Energy above the relaxed shape: 7.52 eV

O1: at (-1.44, -2.50, -0.20); force (1.94, -0.53, -2.11)
C2: at (-2.62, -1.86, -0.66); force (-1.22, -2.94, 0.13)
C3: at (-2.63, -0.54, 0.05); force (-4.15, 1.12, -0.62)
N4: at (-1.85, -0.35, 1.31); force (-1.78, 1.44, -1.20)
C5: at (-1.49, 0.31, -0.06); force (-5.57, 5.55, 6.57)
O6: at (-0.48, -0.07, -0.61); force (10.46, -2.48, -5.56)
C7: at (0.80, 0.46, -0.25); force (-1.99, 1.87, 6.66)
C8: at (1.05, 1.11, 1.09); force (-9.70, -5.11, -5.48)
C9: at (2.21, 1.56, 1.28); force (7.57, 4.19, 2.86)
C10: at (3.26, 1.49, 0.39); force (1.14, -1.44, -2.94)
C11: at (3.02, 0.71, -0.98); force (18.25, 10.10, 7.23)
C12: at (1.95, 0.32, -0.89); force (-19.92, -9.92, -9.43)
H13: at (-0.71, -2.16, -0.79); force (-1.15, -0.68, 1.26)
H14: at (-3.44, -2.60, -0.24); force (1.20, 1.91, -0.92)
H15: at (-2.73, -1.92, -1.85); force (0.29, 0.75, 2.42)
H16: at (-3.70, -0.03, -0.04); force (2.41, -0.98, 0.60)
H17: at (-1.27, -1.15, 1.44); force (0.57, -0.83, -0.27)
H18: at (-1.58, 1.46, 0.08); force (-0.26, -1.77, -0.44)
H19: at (0.13, 1.08, 1.66); force (0.43, 0.64, 0.94)
H20: at (2.38, 2.13, 2.21); force (0.18, -0.46, -0.46)
H21: at (4.27, 1.86, 0.60); force (-0.72, 0.02, 0.06)
H22: at (3.90, 0.60, -1.49); force (1.13, -0.46, -1.87)
H23: at (1.55, -0.09, -2.07); force (0.88, 0.02, 2.58)

COCC(=N)O:

Energy above the relaxed shape: 0.24 eV

C1: at (0.35, 1.01, 1.80); force (0.49, 1.25, 2.77)
O2: at (0.27, 0.82, 0.46); force (0.26, 1.58, -1.47)
C3: at (-0.15, -0.41, 0.12); force (-0.85, -2.39, -1.06)
C4: at (-0.25, -0.54, -1.38); force (0.17, -0.84, -0.03)
N5: at (0.04, 0.32, -2.24); force (-0.42, -0.63, -0.93)
O6: at (-0.62, -1.80, -1.78); force (0.10, 0.59, 2.27)
H7: at (-0.60, 0.84, 2.33); force (-0.04, 0.07, -0.32)
H8: at (1.06, 0.32, 2.27); force (0.07, 0.17, -0.16)
H9: at (0.66, 2.07, 2.01); force (-0.29, -1.24, -0.36)
H10: at (-1.13, -0.68, 0.55); force (0.01, 0.15, 0.10)
H11: at (0.55, -1.19, 0.44); force (0.09, -0.06, 0.16)
H12: at (0.28, 1.17, -1.79); force (0.40, 1.20, 0.59)
H13: at (-0.67, -1.79, -2.72); force (0.00, 0.14, -1.55)